Calculated positions (Å), relaxed molecules. Atoms in the order of the SMILES, hydrogens last

**CS(=O)(=O)c1cc(C2CC2)on1**

{"atoms": ["C", "S", "O", "O", "C", "C", "C", "C", "C", "C", "O", "N", "H", "H", "H", "H", "H", "H", "H", "H", "H"],
 "positions": [[-1.151, -3.099, 1.95], [-0.285, -1.666, 2.486], [-1.11, -0.925, 3.389], [1.041, -2.038, 2.871], [-0.146, -0.707, 1.009], [0.382, 0.601, 0.904], [0.29, 0.859, -0.426], [0.665, 2.012, -1.242], [1.237, 1.784, -2.622], [-0.138, 2.348, -2.475], [-0.251, -0.199, -1.064], [-0.527, -1.201, -0.138], [-0.578, -3.589, 1.17], [-1.218, -3.728, 2.835], [-2.137, -2.813, 1.6], [0.761, 1.231, 1.688], [1.065, 2.835, -0.67], [2.033, 2.442, -2.933], [1.323, 0.759, -2.945], [-0.289, 3.395, -2.685], [-0.97, 1.7, -2.702]]}

Bonds of each atom but hydrogen, with their lengths:
C1: S2 1.758, H13 1.085, H14 1.088, H15 1.085
S2: C1 1.758, O3 1.430, O4 1.430, C5 1.767
O3: S2 1.430
O4: S2 1.430
C5: S2 1.767, C6 1.414, N12 1.306
C6: C5 1.414, C7 1.358, H16 1.075
C7: C6 1.358, C8 1.461, O11 1.349
C8: C7 1.461, C9 1.511, C10 1.509, H17 1.079
C9: C8 1.511, C10 1.493, H18 1.079, H19 1.078
C10: C8 1.509, C9 1.493, H20 1.078, H21 1.079
O11: C7 1.349, N12 1.392
N12: C5 1.306, O11 1.392

**C=C(C)C[C@@H](O)[C@@H](O)[Si](C)(C)C**

{"atoms": ["C", "C", "C", "C", "C", "O", "C", "O", "Si", "C", "C", "C", "H", "H", "H", "H", "H", "H", "H", "H", "H", "H", "H", "H", "H", "H", "H", "H", "H", "H", "H", "H"],
 "positions": [[-0.181, 1.537, 3.664], [0.712, 1.468, 2.672], [2.151, 1.122, 2.916], [0.306, 1.687, 1.241], [0.141, 0.36, 0.495], [-0.875, -0.424, 1.101], [-0.265, 0.552, -0.961], [0.798, 1.188, -1.687], [-0.637, -1.083, -1.873], [-0.557, -0.713, -3.699], [-2.336, -1.708, -1.431], [0.675, -2.327, -1.407], [-1.211, 1.808, 3.472], [0.103, 1.349, 4.69], [2.447, 0.241, 2.345], [2.797, 1.94, 2.591], [2.34, 0.929, 3.97], [-0.646, 2.22, 1.194], [1.069, 2.286, 0.737], [1.095, -0.18, 0.508], [-0.768, -0.352, 2.055], [-1.166, 1.179, -0.981], [0.865, 2.1, -1.401], [-0.776, -1.607, -4.285], [-1.284, 0.053, -3.977], [0.431, -0.35, -3.978], [-3.099, -0.961, -1.654], [-2.573, -2.605, -2.008], [-2.399, -1.949, -0.371], [1.673, -1.939, -1.619], [0.551, -3.253, -1.969], [0.619, -2.57, -0.345]]}

Bonds of each atom but hydrogen, with their lengths:
C1: C2 1.337, H13 1.082, H14 1.081
C2: C1 1.337, C3 1.500, C4 1.504
C3: C2 1.500, H15 1.091, H16 1.092, H17 1.088
C4: C2 1.504, C5 1.531, H18 1.092, H19 1.093
C5: C4 1.531, O6 1.419, C7 1.524, H20 1.096
O6: C5 1.419, H21 0.963
C7: C5 1.524, O8 1.436, Si9 1.909, H22 1.098
O8: C7 1.436, H23 0.958
Si9: C7 1.909, C10 1.865, C11 1.863, C12 1.867
C10: Si9 1.865, H24 1.091, H25 1.092, H26 1.089
C11: Si9 1.863, H27 1.091, H28 1.093, H29 1.089
C12: Si9 1.867, H30 1.092, H31 1.090, H32 1.091

C5 [C@@H]: H20, O6, C7 clockwise seen from C4
C7 [C@@H]: H22, O8, Si9 clockwise seen from C5

**C=C[C@@H](O/C=C\[S@](C)=O)C1CC1**

{"atoms": ["C", "C", "C", "O", "C", "C", "S", "C", "O", "C", "C", "C", "H", "H", "H", "H", "H", "H", "H", "H", "H", "H", "H", "H", "H", "H"],
 "positions": [[-2.456, 1.83, -0.953], [-1.168, 1.503, -0.873], [-0.563, 0.814, 0.31], [0.053, -0.428, -0.09], [-0.804, -1.382, -0.525], [-0.393, -2.637, -0.713], [1.234, -3.201, -0.282], [2.093, -2.462, -1.681], [1.231, -4.666, -0.502], [0.511, 1.631, 0.954], [0.11, 2.616, 2.013], [0.858, 1.368, 2.388], [-2.855, 2.354, -1.809], [-3.144, 1.588, -0.151], [-0.485, 1.745, -1.68], [-1.343, 0.595, 1.048], [-1.817, -1.066, -0.74], [-1.053, -3.409, -1.079], [3.141, -2.734, -1.588], [1.967, -1.382, -1.628], [1.671, -2.869, -2.597], [1.317, 1.916, 0.292], [0.633, 3.558, 2.051], [-0.939, 2.671, 2.266], [0.311, 0.582, 2.889], [1.891, 1.463, 2.681]]}

Bonds of each atom but hydrogen, with their lengths:
C1: C2 1.331, H13 1.080, H14 1.084
C2: C1 1.331, C3 1.497, H15 1.085
C3: C2 1.497, O4 1.443, C10 1.495, H16 1.096
O4: C3 1.443, C5 1.354
C5: O4 1.354, C6 1.334, H17 1.083
C6: C5 1.334, S7 1.775, H18 1.080
S7: C6 1.775, C8 1.800, O9 1.481
C8: S7 1.800, H19 1.087, H20 1.089, H21 1.088
O9: S7 1.481
C10: C3 1.495, C11 1.501, C12 1.499, H22 1.081
C11: C10 1.501, C12 1.503, H23 1.078, H24 1.080
C12: C10 1.499, C11 1.503, H25 1.081, H26 1.078

C3 [C@@H]: H16, O4, C10 clockwise seen from C2
C5=C6 Z: O4 and S7 on the same side

**CSC(=C=O)CCC(C)=O**

{"atoms": ["C", "S", "C", "C", "O", "C", "C", "C", "C", "O", "H", "H", "H", "H", "H", "H", "H", "H", "H", "H"],
 "positions": [[0.792, -1.404, -1.992], [1.644, -0.577, -0.631], [1.042, 1.067, -0.773], [1.931, 1.9, -1.279], [2.725, 2.629, -1.713], [-0.33, 1.51, -0.319], [-0.686, 0.923, 1.041], [-1.147, -0.522, 0.959], [-0.889, -1.377, 2.168], [-1.738, -0.94, -0.014], [1.081, -0.958, -2.94], [1.113, -2.444, -1.967], [-0.284, -1.353, -1.846], [-0.353, 2.599, -0.273], [-1.087, 1.193, -1.037], [-1.526, 1.475, 1.472], [0.146, 1.01, 1.74], [0.187, -1.515, 2.276], [-1.246, -0.874, 3.067], [-1.376, -2.341, 2.058]]}

Bonds of each atom but hydrogen, with their lengths:
C1: S2 1.806, H11 1.087, H12 1.089, H13 1.087
S2: C1 1.806, C3 1.757
C3: S2 1.757, C4 1.319, C6 1.512
C4: C3 1.319, O5 1.162
O5: C4 1.162
C6: C3 1.512, C7 1.523, H14 1.090, H15 1.090
C7: C6 1.523, C8 1.519, H16 1.094, H17 1.090
C8: C7 1.519, C9 1.503, O10 1.213
C9: C8 1.503, H18 1.090, H19 1.090, H20 1.086
O10: C8 1.213